# Conformers (calculated, gas phase, atoms numbered as in the SMILES, hydrogens last, machine-learned potential, ±0.4 kJ/mol)

## CC(=O)Nc1cocc1[C@H](C)c1cscn1

conformer,shape,ΔE (kJ/mol)
1,C1-C2-N4-C5 -177°; C2-N4-C5-C6 4°; C8-C9-C10-C11 -113°; C9-C10-C12-C13 -110°; hydrogen bond N4-H···N16 2.00 Å,0.00
2,C1-C2-N4-C5 175°; C2-N4-C5-C6 -3°; C8-C9-C10-C11 9°; C9-C10-C12-C13 105°; hydrogen bond N4-H···N16 2.02 Å,0.90
3,C1-C2-N4-C5 180°; C2-N4-C5-C6 4°; C8-C9-C10-C11 -112°; C9-C10-C12-C13 -9°,12.21
4,C1-C2-N4-C5 178°; C2-N4-C5-C6 -3°; C8-C9-C10-C11 -7°; C9-C10-C12-C13 -122°,14.04

## CC(=O)Nc1cocc1[Si@](C)(CF)[C@H](C(F)F)[Si](C)(C)C

conformer,shape,ΔE (kJ/mol)
1,C1-C2-N4-C5 -176°; C2-N4-C5-C6 -10°; C8-C9-Si10-C11 -10°; C9-Si10-C12-F13 -55°; C9-Si10-C14-C15 98°,0.00
2,C1-C2-N4-C5 -178°; C2-N4-C5-C6 -1°; C8-C9-Si10-C11 -2°; C9-Si10-C12-F13 58°; C9-Si10-C14-C15 99°,1.46
3,C1-C2-N4-C5 178°; C2-N4-C5-C6 -11°; C8-C9-Si10-C11 -11°; C9-Si10-C12-F13 -53°; C9-Si10-C14-C15 87°,1.50
4,C1-C2-N4-C5 176°; C2-N4-C5-C6 -5°; C8-C9-Si10-C11 -13°; C9-Si10-C12-F13 -63°; C9-Si10-C14-C15 -59°,1.73
5,C1-C2-N4-C5 180°; C2-N4-C5-C6 -2°; C8-C9-Si10-C11 -19°; C9-Si10-C12-F13 -76°; C9-Si10-C14-C15 -38°,6.61